**Conformers, calculated (gas phase, atoms numbered as in the SMILES, hydrogens last, ±0.1 kcal/mol)**

C#CC#CCN(C)C:

| conformer | shape | energy above the lowest (kcal/mol) |
| --- | --- | --- |
| 1 | C4-C5-N6-C7 63° | 0.00 |
| 2 | C4-C5-N6-C7 -174° | 1.09 |

C#CC#CCNC(C)=O:

| conformer | shape | energy above the lowest (kcal/mol) |
| --- | --- | --- |
| 1 | C4-C5-N6-C7 172°; C5-N6-C7-C8 180° | 0.00 |
| 2 | C4-C5-N6-C7 -73°; C5-N6-C7-C8 -17° | 2.45 |
| 3 | C4-C5-N6-C7 173°; C5-N6-C7-C8 -7° | 3.64 |

C#CC#CCS:

| conformer | shape | energy above the lowest (kcal/mol) |
| --- | --- | --- |
| 1 | C4-C5-S6-H10 -58° | 0.00 |
| 2 | C4-C5-S6-H10 180° | 0.88 |

C#CC#CCc1ccc(C)cc1:

| conformer | shape | energy above the lowest (kcal/mol) |
| --- | --- | --- |
| 1 | C4-C5-C6-C7 -89° | 0.00 |
| 2 | C4-C5-C6-C7 -90° | 0.00 |

C#CCB(O)O:

| conformer | shape | energy above the lowest (kcal/mol) |
| --- | --- | --- |
| 1 | C2-C3-B4-O5 -180°; C3-B4-O5-H10 -180°; C3-B4-O6-H11 0° | 0.00 |
| 2 | C2-C3-B4-O5 180°; C3-B4-O5-H10 0°; C3-B4-O6-H11 0° | 2.61 |
| 3 | C2-C3-B4-O5 89°; C3-B4-O5-H10 -1°; C3-B4-O6-H11 1° | 5.66 |
| 4 | C2-C3-B4-O5 -49°; C3-B4-O5-H10 -180°; C3-B4-O6-H11 178° | 6.32 |

C#CCC#CC(=O)OC:

| conformer | shape | energy above the lowest (kcal/mol) |
| --- | --- | --- |
| 1 | C5-C6-O8-C9 -180° | 0.00 |
| 2 | C5-C6-O8-C9 180° | 0.09 |
| 3 | C5-C6-O8-C9 -180° | 0.15 |
| 4 | C5-C6-O8-C9 -180° | 0.19 |
| 5 | C5-C6-O8-C9 0° | 4.35 |